## Geometry, calculated (gas phase, Å, at the energy minimum)

### C=C([SiH3])CO/C=C\C(F)(F)F, C6H9F3OSi

Rotational constants (GHz): 1.856, 0.473, 0.429

20
C=C([SiH3])CO/C=C\C(F)(F)F
C -2.59 -0.00 -1.35
C -1.27 -0.22 -1.27
Si -0.58 -1.95 -1.14
C -0.32 0.94 -1.29
O 0.69 0.82 -0.28
C 0.24 0.97 0.98
C 1.01 0.74 2.04
C 2.42 0.28 1.94
F 2.93 0.05 3.16
F 2.55 -0.85 1.24
F 3.22 1.18 1.36
H -3.30 -0.82 -1.38
H -3.00 1.00 -1.40
H -1.69 -2.89 -1.37
H 0.01 -2.18 0.19
H 0.47 -2.14 -2.17
H 0.24 0.97 -2.22
H -0.85 1.89 -1.17
H -0.79 1.29 1.09
H 0.62 0.90 3.03

### CS(=O)(=O)c1ccc(C2CC2)nn1, C8H10N2O2S

Rotational constants (GHz): 2.109, 0.361, 0.338

23
CS(=O)(=O)c1ccc(C2CC2)nn1
C 3.05 -0.89 2.17
S 2.39 -1.98 0.95
O 3.33 -2.07 -0.13
O 1.91 -3.17 1.59
C 0.95 -1.11 0.36
C -0.21 -1.83 0.07
C -1.25 -1.10 -0.44
C -1.07 0.28 -0.61
C -2.15 1.13 -1.15
C -1.79 2.32 -2.01
C -2.30 2.54 -0.63
N 0.07 0.90 -0.28
N 1.09 0.19 0.20
H 3.28 0.06 1.69
H 2.33 -0.78 2.97
H 3.95 -1.38 2.53
H -0.26 -2.89 0.25
H -2.19 -1.56 -0.71
H -3.06 0.60 -1.40
H -0.73 2.47 -2.17
H -2.43 2.53 -2.84
H -3.31 2.91 -0.51
H -1.59 2.84 0.12

### CCOCCc1ncn(C)n1, C7H13N3O

Rotational constants (GHz): 1.970, 0.568, 0.508

24
CCOCCc1ncn(C)n1
C 2.05 1.78 2.30
C 1.12 2.32 1.24
O 1.04 1.37 0.20
C 0.20 1.81 -0.84
C 0.03 0.67 -1.83
C -0.70 -0.48 -1.22
N -1.92 -0.35 -0.63
C -2.18 -1.58 -0.24
N -1.18 -2.41 -0.57
C -1.03 -3.82 -0.31
N -0.21 -1.71 -1.21
H 3.05 1.62 1.89
H 1.68 0.83 2.68
H 2.13 2.48 3.13
H 0.13 2.51 1.66
H 1.50 3.27 0.85
H 0.64 2.68 -1.34
H -0.78 2.10 -0.45
H -0.53 1.03 -2.69
H 1.01 0.33 -2.17
H -3.06 -1.91 0.28
H -0.19 -3.99 0.35
H -1.94 -4.19 0.15
H -0.86 -4.34 -1.25

### C[Si](C)(CS(N)(=O)=O)[C@@]1(/C=N\O)Nc2cscc2S1, C9H15N3O3S3Si

Rotational constants (GHz): 0.325, 0.290, 0.183

34
C[Si](C)(CS(N)(=O)=O)[C@@]1(/C=N\O)Nc2cscc2S1
C 2.07 0.61 -1.99
Si 1.19 -0.21 -0.57
C 2.25 -1.51 0.21
C 0.76 1.20 0.65
S 0.99 0.80 2.34
N 0.34 2.09 3.13
O 2.39 0.81 2.64
O 0.22 -0.38 2.63
C -0.52 -0.99 -0.98
C -0.44 -2.34 -1.63
N -0.01 -2.63 -2.80
O 0.41 -1.47 -3.47
N -1.31 -1.16 0.27
C -2.22 -0.11 0.46
C -2.93 0.30 1.55
S -3.93 1.64 1.14
C -3.37 1.68 -0.48
C -2.46 0.68 -0.70
S -1.50 0.17 -2.06
H 2.90 1.19 -1.60
H 2.45 -0.13 -2.69
H 1.40 1.28 -2.53
H 1.76 -2.00 1.05
H 2.51 -2.27 -0.53
H 3.18 -1.08 0.59
H -0.28 1.50 0.53
H 1.39 2.07 0.46
H -0.61 1.91 3.41
H 0.94 2.36 3.90
H -0.78 -3.19 -1.05
H 0.61 -1.80 -4.35
H -0.74 -1.31 1.09
H -2.94 -0.13 2.54
H -3.73 2.42 -1.17

### CN[C@@H]1CCC[C@@H]2C[C@@H](C(=O)OC)C[C@@]21/N=C/c1ccccc1S, C19H26N2O2S

Rotational constants (GHz): 0.278, 0.181, 0.148

50
CN[C@@H]1CCC[C@@H]2C[C@@H](C(=O)OC)C[C@@]21/N=C/c1ccccc1S
C -3.45 -1.40 -1.49
N -2.46 -0.38 -1.21
C -2.18 -0.22 0.22
C -3.35 0.45 0.93
C -3.03 0.69 2.40
C -1.80 1.57 2.54
C -0.57 0.96 1.86
C 0.57 1.98 1.72
C 0.42 2.60 0.31
C 1.69 2.44 -0.50
O 2.77 2.14 -0.06
O 1.48 2.74 -1.79
C 2.66 2.70 -2.61
C -0.81 1.92 -0.32
C -0.87 0.57 0.39
N 0.21 -0.24 -0.21
C 0.69 -1.24 0.41
C 1.71 -2.15 -0.10
C 2.15 -3.14 0.80
C 3.10 -4.07 0.46
C 3.65 -4.04 -0.83
C 3.24 -3.08 -1.73
C 2.27 -2.13 -1.40
S 1.84 -1.00 -2.67
H -3.25 -2.35 -0.97
H -4.44 -1.07 -1.19
H -3.47 -1.59 -2.56
H -1.59 -0.63 -1.67
H -2.02 -1.20 0.70
H -4.23 -0.19 0.84
H -3.59 1.39 0.44
H -2.85 -0.27 2.90
H -3.88 1.14 2.91
H -1.56 1.75 3.59
H -2.01 2.55 2.10
H -0.27 0.09 2.44
H 0.51 2.73 2.51
H 1.55 1.50 1.79
H 0.26 3.68 0.37
H 3.09 1.70 -2.59
H 2.33 2.96 -3.61
H 3.39 3.42 -2.24
H -1.71 2.50 -0.11
H -0.73 1.81 -1.40
H 0.34 -1.50 1.42
H 1.71 -3.15 1.79
H 3.42 -4.82 1.17
H 4.40 -4.77 -1.12
H 3.67 -3.06 -2.73
H 1.01 -0.27 -1.88

### CC(=O)Nc1ccc(C(=O)Nc2nnn[nH]2)cc1C=O, C11H10N6O3

Rotational constants (GHz): 0.971, 0.129, 0.115

30
CC(=O)Nc1ccc(C(=O)Nc2nnn[nH]2)cc1C=O
C 3.05 4.54 -0.64
C 1.94 3.67 -0.13
O 1.17 4.02 0.74
N 1.90 2.43 -0.73
C 1.05 1.37 -0.46
C 0.04 1.42 0.51
C -0.76 0.32 0.73
C -0.61 -0.86 0.00
C -1.44 -2.08 0.19
O -1.48 -2.98 -0.64
N -2.17 -2.15 1.34
C -2.99 -3.21 1.66
N -3.67 -3.30 2.77
N -4.34 -4.49 2.67
N -4.08 -5.08 1.56
N -3.22 -4.28 0.90
C 0.38 -0.91 -0.97
C 1.21 0.18 -1.21
C 2.23 0.01 -2.26
O 3.04 0.85 -2.61
H 2.84 5.57 -0.37
H 3.17 4.46 -1.72
H 3.99 4.24 -0.17
H 2.57 2.24 -1.46
H -0.10 2.33 1.07
H -1.54 0.41 1.47
H -2.06 -1.46 2.07
H -2.82 -4.49 -0.00
H 0.50 -1.82 -1.55
H 2.22 -0.98 -2.75